# Electron affinities of radicals, calculated (isolated molecules, 298.15 K, from a machine-learned potential, ±2 kJ/mol)

radical: anion | electron affinity (kJ/mol)
[CH2]C(=O)CC(=O)NCC=O: [CH2-]C(=O)CC(=O)NCC=O | 265
CC(=O)[CH]C(=O)NCC=O: CC(=O)[CH-]C(=O)NCC=O | 298
CC(=O)CC(=O)[N]CC=O: CC(=O)CC(=O)[N-]CC=O | 342
CC(=O)CC(=O)N[CH]C=O: CC(=O)CC(=O)N[CH-]C=O | 200
[NH]c1ccc(CCBr)cc1: [NH-]c1ccc(CCBr)cc1 | 182
[NH]Cc1cnnc(O)c1: [NH-]Cc1cnnc(O)c1 | 148
NCc1cnnc([O])c1: NCc1cnnc([O-])c1 | 303
[NH]C[SiH3]: [NH-]C[SiH3] | 86
[CH2]C(=O)OC(CC#N)C1CO1: [CH2-]C(=O)OC(CC#N)C1CO1 | 226
CC(=O)OC([CH]C#N)C1CO1: CC(=O)OC([CH-]C#N)C1CO1 | 223
Cc1ccc(C=C[C](C=O)c2ccncc2)cc1: Cc1ccc(C=C[C-](C=O)c2ccncc2)cc1 | 239
CCC=NC(=O)[CH]C1CCC1: CCC=NC(=O)[CH-]C1CCC1 | 189
[S]N1C=CC=CC1: [S-]N1C=CC=CC1 | 165